## Conformers, calculated (isolated molecules, atoms numbered as in the SMILES, hydrogens last, ±0.4 kJ/mol)

### C=CO[C@H](/C=C\Cl)c1cccs1

conformer: shape | energy above the lowest (kJ/mol)
- 1: C1-C2-O3-C4 -3°; C2-O3-C4-C5 -164°; O3-C4-C5-C6 144°; O3-C4-C8-C9 -146° | 0.0
- 2: C1-C2-O3-C4 172°; C2-O3-C4-C5 -171°; O3-C4-C5-C6 145°; O3-C4-C8-C9 -137° | 5.5
- 3: C1-C2-O3-C4 -169°; C2-O3-C4-C5 -171°; O3-C4-C5-C6 146°; O3-C4-C8-C9 -136° | 5.6
- 4: C1-C2-O3-C4 167°; C2-O3-C4-C5 -69°; O3-C4-C5-C6 120°; O3-C4-C8-C9 -136° | 6.9
- 5: C1-C2-O3-C4 -162°; C2-O3-C4-C5 65°; O3-C4-C5-C6 139°; O3-C4-C8-C9 -39° | 11.9

### CO[C@H]1CCN[C@H](OC(=O)[C@@H]2CC[C@H](C(F)F)C2)O1

- 1: C1-O2-C3-C4 172°; N6-C7-O8-C9 69°; C7-O8-C9-O10 -2°; O8-C9-C11-C12 -161°; C13-C14-C15-F16 -53°; O2 on C3 equatorial; O8 on C7 axial | 0.0
- 2: C1-O2-C3-C4 177°; N6-C7-O8-C9 161°; C7-O8-C9-O10 -7°; O8-C9-C11-C12 -71°; C13-C14-C15-F16 61°; O2 on C3 axial; O8 on C7 equatorial | 0.6
- 3: C1-O2-C3-C4 178°; N6-C7-O8-C9 159°; C7-O8-C9-O10 -7°; O8-C9-C11-C12 48°; C13-C14-C15-F16 62°; O2 on C3 axial; O8 on C7 equatorial | 1.0
- 4: C1-O2-C3-C4 174°; N6-C7-O8-C9 155°; C7-O8-C9-O10 -1°; O8-C9-C11-C12 -160°; C13-C14-C15-F16 -176°; O2 on C3 equatorial; O8 on C7 axial | 7.3
- 5: C1-O2-C3-C4 178°; N6-C7-O8-C9 163°; C7-O8-C9-O10 -5°; O8-C9-C11-C12 49°; C13-C14-C15-F16 -56°; O2 on C3 axial; O8 on C7 equatorial | 11.3

### CO[C@H]1CCN[C@H](OC(=O)[C@@H]2CC[C@@H](C(F)F)C2)O1

- 1: C1-O2-C3-C4 177°; N6-C7-O8-C9 159°; C7-O8-C9-O10 -6°; O8-C9-C11-C12 -78°; C13-C14-C15-F16 60°; O2 on C3 axial; O8 on C7 equatorial | 0.0
- 2: C1-O2-C3-C4 177°; N6-C7-O8-C9 160°; C7-O8-C9-O10 -5°; O8-C9-C11-C12 -74°; C13-C14-C15-F16 60°; O2 on C3 axial; O8 on C7 equatorial | 0.3
- 3: C1-O2-C3-C4 174°; N6-C7-O8-C9 159°; C7-O8-C9-O10 -7°; O8-C9-C11-C12 -77°; C13-C14-C15-F16 176°; O2 on C3 equatorial; O8 on C7 axial | 1.7
- 4: C1-O2-C3-C4 178°; N6-C7-O8-C9 164°; C7-O8-C9-O10 -5°; O8-C9-C11-C12 -79°; C13-C14-C15-F16 -177°; O2 on C3 axial; O8 on C7 equatorial | 7.7
- 5: C1-O2-C3-C4 178°; N6-C7-O8-C9 160°; C7-O8-C9-O10 -2°; O8-C9-C11-C12 -173°; C13-C14-C15-F16 179°; O2 on C3 axial; O8 on C7 equatorial | 10.7

### CO[C@H]1CCN[C@@H](OC(=O)[C@H]2CC[C@H](C(F)F)C2)O1

- 1: C1-O2-C3-C4 171°; N6-C7-O8-C9 -150°; C7-O8-C9-O10 -3°; O8-C9-C11-C12 77°; C13-C14-C15-F16 65°; O2 on C3 axial; O8 on C7 axial | 0.0
- 2: C1-O2-C3-C4 173°; N6-C7-O8-C9 -158°; C7-O8-C9-O10 5°; O8-C9-C11-C12 73°; C13-C14-C15-F16 179°; O2 on C3 equatorial; O8 on C7 equatorial | 2.7
- 3: C1-O2-C3-C4 174°; N6-C7-O8-C9 -155°; C7-O8-C9-O10 5°; O8-C9-C11-C12 -60°; C13-C14-C15-F16 -179°; O2 on C3 equatorial; O8 on C7 equatorial | 5.0
- 4: C1-O2-C3-C4 177°; N6-C7-O8-C9 -91°; C7-O8-C9-O10 -2°; O8-C9-C11-C12 80°; C13-C14-C15-F16 64°; O2 on C3 axial; O8 on C7 axial | 5.3
- 5: C1-O2-C3-C4 175°; N6-C7-O8-C9 -93°; C7-O8-C9-O10 -6°; O8-C9-C11-C12 171°; C13-C14-C15-F16 180°; O2 on C3 equatorial; O8 on C7 equatorial | 8.6